Conformers, computed (isolated molecules, atoms numbered as in the SMILES, hydrogens last, from a machine-learned potential, ±0.004 eV)

**CS(=O)(=O)[C@H]1CCC[C@H]1C=O**

conformer,shape,ΔE (eV)
1,C1-S2-C5-C6 147°; C8-C9-C10-O11 175°,0.000
2,C1-S2-C5-C6 67°; C8-C9-C10-O11 7°,0.029
3,C1-S2-C5-C6 -64°; C8-C9-C10-O11 12°,0.034
4,C1-S2-C5-C6 -49°; C8-C9-C10-O11 27°,0.069
5,C1-S2-C5-C6 -66°; C8-C9-C10-O11 7°,0.074

**CS(=O)(=O)[C@H]1CCC[C@H]1CO**

conformer,shape,ΔE (eV)
1,C1-S2-C5-C6 64°; C8-C9-C10-O11 56°; C9-C10-O11-H25 84°; hydrogen bond O11-H···O4 1.95 Å,0.000
2,C1-S2-C5-C6 -179°; C8-C9-C10-O11 -170°; C9-C10-O11-H25 -87°; hydrogen bond O11-H···O3 1.93 Å,0.006
3,C1-S2-C5-C6 -60°; C8-C9-C10-O11 53°; C9-C10-O11-H25 87°; hydrogen bond O11-H···O3 1.93 Å,0.073
4,C1-S2-C5-C6 71°; C8-C9-C10-O11 46°; C9-C10-O11-H25 79°; hydrogen bond O11-H···O4 1.94 Å,0.093
5,C1-S2-C5-C6 57°; C8-C9-C10-O11 -166°; C9-C10-O11-H25 -80°; hydrogen bond O11-H···O4 1.97 Å,0.096

**CS(=O)(=O)[C@H]1CCC[C@H]1F**

conformer,shape,ΔE (eV)
1,C1-S2-C5-C6 -57°,0.000
2,C1-S2-C5-C6 179°,0.043
3,C1-S2-C5-C6 75°,0.101
4,C1-S2-C5-C6 66°,0.220

**CS(=O)(=O)[C@H]1CCC[C@H]1P(=O)(O)O**

conformer,shape,ΔE (eV)
1,C1-S2-C5-C6 147°; C8-C9-P10-O11 167°; C9-P10-O12-H25 -119°; C9-P10-O13-H26 53°; hydrogen bond O13-H···O4 1.79 Å,0.000
2,C1-S2-C5-C6 -64°; C8-C9-P10-O11 -66°; C9-P10-O12-H25 -144°; C9-P10-O13-H26 -61°; hydrogen bond O13-H···O4 1.77 Å,0.141
3,C1-S2-C5-C6 155°; C8-C9-P10-O11 -67°; C9-P10-O12-H25 16°; C9-P10-O13-H26 127°; hydrogen bond O12-H···O4 1.72 Å,0.146
4,C1-S2-C5-C6 49°; C8-C9-P10-O11 -70°; C9-P10-O12-H25 29°; C9-P10-O13-H26 -68°; hydrogen bond O12-H···O3 1.91 Å; hydrogen bond O13-H···O4 1.91 Å,0.185

**CS(=O)(=O)[C@H]1CCC[C@@H]1P(=O)(O)O**

conformer,shape,ΔE (eV)
1,C1-S2-C5-C6 70°; C8-C9-P10-O11 -71°; C9-P10-O12-H25 41°; C9-P10-O13-H26 -120°; hydrogen bond O12-H···O4 1.80 Å,0.000
2,C1-S2-C5-C6 64°; C8-C9-P10-O11 -65°; C9-P10-O12-H25 36°; C9-P10-O13-H26 -123°; hydrogen bond O12-H···O4 1.79 Å,0.022
3,C1-S2-C5-C6 70°; C8-C9-P10-O11 46°; C9-P10-O12-H25 12°; C9-P10-O13-H26 128°; hydrogen bond O12-H···O3 1.77 Å,0.056
4,C1-S2-C5-C6 -59°; C8-C9-P10-O11 -66°; C9-P10-O12-H25 38°; C9-P10-O13-H26 -121°; hydrogen bond O12-H···O3 1.79 Å,0.079
5,C1-S2-C5-C6 -58°; C8-C9-P10-O11 44°; C9-P10-O12-H25 25°; C9-P10-O13-H26 139°; hydrogen bond O12-H···O3 1.77 Å,0.108

**CS(=O)(=O)[C@H]1CCC[C@H]1S**

conformer,shape,ΔE (eV)
1,C1-S2-C5-C6 157°; C8-C9-S10-H22 53°,0.000
2,C1-S2-C5-C6 -34°; C8-C9-S10-H22 -174°,0.046
3,C1-S2-C5-C6 72°; C8-C9-S10-H22 166°,0.065
4,C1-S2-C5-C6 163°; C8-C9-S10-H22 -155°,0.085
5,C1-S2-C5-C6 -170°; C8-C9-S10-H22 -59°,0.092